Calculated bond dissociation enthalpies (gas phase, 298.15 K, from a machine-learned potential, ±0.5 kcal/mol)

C=CC=CC=CCC#N:

| bond | radicals formed | bond dissociation enthalpy (kcal/mol) |
| --- | --- | --- |
| C-C | [CH]=CC=C + [CH]=CCC#N | 119.4 |
| C-C | vinyl radical ([CH]=C) + [CH]=CC=CCC#N | 117.9 |
| C-H | [CH]=CC=CC=CCC#N + hydrogen atom ([H]) | 112.0 |
| C-H | C=CC=CC=[C]CC#N + hydrogen atom ([H]) | 111.2 |
| C-H | C=C[C]=CC=CCC#N + hydrogen atom ([H]) | 103.9 |
| C-H | C=CC=[C]C=CCC#N + hydrogen atom ([H]) | 103.8 |
| C-H | C=CC=C[C]=CCC#N + hydrogen atom ([H]) | 98.1 |
| C-C | [CH2]C=CC=CC=C + [C]#N | 97.6 |
| C-H | C=[C]C=CC=CCC#N + hydrogen atom ([H]) | 96.4 |
| C-C | [CH]=CC=CC=C + [CH2]C#N | 95.0 |
| C-H | C=CC=CC=C[CH]C#N + hydrogen atom ([H]) | 74.2 |

CSc1cccc(N)c1C(C)C:

| bond | radicals formed | bond dissociation enthalpy (kcal/mol) |
| --- | --- | --- |
| C-H | CSc1[c]ccc(N)c1C(C)C + hydrogen atom ([H]) | 113.6 |
| C-H | CSc1cc[c]c(N)c1C(C)C + hydrogen atom ([H]) | 112.7 |
| C-H | CSc1c[c]cc(N)c1C(C)C + hydrogen atom ([H]) | 112.7 |
| C-N | CSc1ccc[c]c1C(C)C + amino radical ([NH2]) | 99.7 |
| C-H | [CH2]C(C)c1c(N)cccc1SC + hydrogen atom ([H]) | 98.1 |
| C-C | CSc1[c]c(N)ccc1 + isopropyl radical (C[CH]C) | 96.2 |
| C-H | [CH2]Sc1cccc(N)c1C(C)C + hydrogen atom ([H]) | 94.0 |
| C-H | CSc1cccc(N)c1[C](C)C + hydrogen atom ([H]) | 89.8 |
| N-H | CSc1cccc([NH])c1C(C)C + hydrogen atom ([H]) | 88.9 |
| C-S | C[S] + CC(C)c1[c]cccc1N | 81.3 |
| C-C | C[CH]c1c(N)cccc1SC + methyl radical ([CH3]) | 76.0 |
| C-S | methyl radical ([CH3]) + CC(C)c1c(N)cccc1[S] | 65.8 |

ONc1cccc(B(O)O)c1:

| bond | radicals formed | bond dissociation enthalpy (kcal/mol) |
| --- | --- | --- |
| B-O | O[B]c1cccc(NO)c1 + hydroxyl radical ([OH]) | 146.5 |
| C-B | ONc1c[c]ccc1 + O[B]O | 115.3 |
| C-H | ONc1cc[c]c(B(O)O)c1 + hydrogen atom ([H]) | 113.4 |
| O-H | [O]B(O)c1cccc(NO)c1 + hydrogen atom ([H]) | 113.2 |
| C-H | ONc1[c]ccc(B(O)O)c1 + hydrogen atom ([H]) | 113.2 |
| C-H | ONc1[c]c(B(O)O)ccc1 + hydrogen atom ([H]) | 113.0 |
| C-H | ONc1c[c]cc(B(O)O)c1 + hydrogen atom ([H]) | 112.2 |
| C-N | [NH]O + OB(O)c1c[c]ccc1 | 82.3 |
| N-H | O[N]c1cccc(B(O)O)c1 + hydrogen atom ([H]) | 74.0 |
| O-H | [O]Nc1cccc(B(O)O)c1 + hydrogen atom ([H]) | 70.8 |
| N-O | hydroxyl radical ([OH]) + [NH]c1cccc(B(O)O)c1 | 47.9 |

CN(C)c1cc(N(C)C)on1:

| bond | radicals formed | bond dissociation enthalpy (kcal/mol) |
| --- | --- | --- |
| C-H | CN(C)c1[c]c(N(C)C)on1 + hydrogen atom ([H]) | 120.3 |
| C-N | CN(C)c1c[c]on1 + C[N]C | 104.9 |
| C-N | C[N]C + CN(C)c1c[c]no1 | 101.5 |
| C-H | [CH2]N(C)c1cc(N(C)C)no1 + hydrogen atom ([H]) | 92.6 |
| C-H | [CH2]N(C)c1cc(N(C)C)on1 + hydrogen atom ([H]) | 91.7 |
| C-N | methyl radical ([CH3]) + C[N]c1cc(N(C)C)on1 | 74.9 |
| C-N | C[N]c1cc(N(C)C)no1 + methyl radical ([CH3]) | 68.4 |

CCc1nc(C(N)=O)cs1:

| bond | radicals formed | bond dissociation enthalpy (kcal/mol) |
| --- | --- | --- |
| C-H | CCc1nc(C(N)=O)[c]s1 + hydrogen atom ([H]) | 120.5 |
| N-H | CCc1nc(C([NH])=O)cs1 + hydrogen atom ([H]) | 115.9 |
| C-C | CCc1n[c]cs1 + N[C]=O | 106.2 |
| C-C | ethyl radical ([CH2]C) + NC(=O)c1cs[c]n1 | 104.4 |
| C-N | CCc1nc([C]=O)cs1 + amino radical ([NH2]) | 103.5 |
| C-H | [CH2]Cc1nc(C(N)=O)cs1 + hydrogen atom ([H]) | 101.8 |
| C-H | C[CH]c1nc(C(N)=O)cs1 + hydrogen atom ([H]) | 86.0 |
| C-C | methyl radical ([CH3]) + [CH2]c1nc(C(N)=O)cs1 | 77.4 |

CCc1cc(N)[nH]n1:

| bond | radicals formed | bond dissociation enthalpy (kcal/mol) |
| --- | --- | --- |
| C-H | CCc1[c]c(N)[nH]n1 + hydrogen atom ([H]) | 120.2 |
| C-N | CCc1c[c][nH]n1 + amino radical ([NH2]) | 108.3 |
| C-C | ethyl radical ([CH2]C) + Nc1c[c]n[nH]1 | 107.4 |
| C-H | [CH2]Cc1cc(N)[nH]n1 + hydrogen atom ([H]) | 101.5 |
| N-H | CCC1=N[N]C(N)=C1 + hydrogen atom ([H]) | 89.4 |
| C-H | C[CH]c1cc(N)[nH]n1 + hydrogen atom ([H]) | 88.7 |
| N-H | CCc1cc([NH])[nH]n1 + hydrogen atom ([H]) | 83.7 |
| C-C | methyl radical ([CH3]) + [CH2]c1cc(N)[nH]n1 | 79.3 |